Calculated conformers (isolated molecules, atoms numbered as in the SMILES, hydrogens last, from a machine-learned potential, ±0.4 kJ/mol)

CN(C)[C@]1(CCC[C@@H]2CC[C@H]3CCC[C@H]32)C[C@H]2CCO[C@H]21:

conformer,shape,relative energy (kJ/mol)
1,C1-N2-C4-C5 -58°; N2-C4-C5-C6 -49°; C4-C5-C6-C7 -65°; C5-C6-C7-C8 -177°; C6-C7-C8-C9 -67°,0.00
2,C1-N2-C4-C5 -178°; N2-C4-C5-C6 54°; C4-C5-C6-C7 174°; C5-C6-C7-C8 -177°; C6-C7-C8-C9 -65°,1.27
3,C1-N2-C4-C5 -179°; N2-C4-C5-C6 54°; C4-C5-C6-C7 174°; C5-C6-C7-C8 180°; C6-C7-C8-C9 -65°,3.02
4,C1-N2-C4-C5 -177°; N2-C4-C5-C6 46°; C4-C5-C6-C7 70°; C5-C6-C7-C8 69°; C6-C7-C8-C9 -177°,6.46
5,C1-N2-C4-C5 76°; N2-C4-C5-C6 -65°; C4-C5-C6-C7 -167°; C5-C6-C7-C8 -178°; C6-C7-C8-C9 -70°,7.86

CS/C=C(\O)CCC#N:

conformer,shape,relative energy (kJ/mol)
1,C1-S2-C3-C4 -105°; C3-C4-O5-H14 0°; C3-C4-C6-C7 -117°; C4-C6-C7-C8 61°,0.00
2,C1-S2-C3-C4 105°; C3-C4-O5-H14 0°; C3-C4-C6-C7 -119°; C4-C6-C7-C8 180°,2.66
3,C1-S2-C3-C4 -104°; C3-C4-O5-H14 -1°; C3-C4-C6-C7 117°; C4-C6-C7-C8 -66°,3.53
4,C1-S2-C3-C4 107°; C3-C4-O5-H14 0°; C3-C4-C6-C7 4°; C4-C6-C7-C8 66°,6.06
5,C1-S2-C3-C4 -105°; C3-C4-O5-H14 -1°; C3-C4-C6-C7 -1°; C4-C6-C7-C8 -179°,7.32

18
CS/C=C(\O)CCC#N conformer 1, 0.00 kJ/mol
C -2.8159 0.7596 -0.8073
S -2.4959 -0.8620 -0.0688
C -1.0072 -0.5104 0.7915
C 0.1692 -0.9441 0.3153
O 0.3009 -1.6418 -0.8359
C 1.4864 -0.6719 0.9600
C 2.3878 0.1705 0.0457
C 1.7839 1.4698 -0.2513
N 1.2772 2.4853 -0.4722
H -2.9696 1.5000 -0.0273
H -1.9881 1.0589 -1.4439
H -3.7237 0.6639 -1.3986
H -1.0439 0.0566 1.7099
H -0.5928 -1.7398 -1.2044
H 1.3276 -0.1613 1.9073
H 1.9944 -1.6163 1.1577
H 2.5543 -0.3528 -0.8940
H 3.3554 0.3358 0.5165

18
CS/C=C(\O)CCC#N conformer 2, 2.66 kJ/mol
C -1.6209 0.6288 3.1356
S -0.4836 1.5882 2.1062
C 0.2351 0.3123 1.1388
C -0.1176 0.1567 -0.1479
O -1.0489 0.9182 -0.7632
C 0.4817 -0.8561 -1.0651
C 1.1713 -0.1742 -2.2540
C 1.7704 -1.1563 -3.1556
N 2.2392 -1.9549 -3.8477
H -2.1265 1.3354 3.7899
H -1.0668 -0.0853 3.7389
H -2.3518 0.1120 2.5201
H 0.9936 -0.3225 1.5728
H -1.3686 1.5547 -0.1026
H 1.1954 -1.4667 -0.5163
H -0.3076 -1.5097 -1.4386
H 1.9545 0.4967 -1.9012
H 0.4510 0.4227 -2.8102

18
CS/C=C(\O)CCC#N conformer 3, 3.53 kJ/mol
C 3.1544 -0.9763 -1.0093
S 1.6247 -1.7981 -0.5005
C 0.4682 -0.5019 -0.7506
C -0.0252 0.1749 0.2978
O 0.3456 -0.0528 1.5781
C -1.0543 1.2498 0.1948
C -2.3483 0.8812 0.9328
C -3.0301 -0.2477 0.2999
N -3.5578 -1.1320 -0.2252
H 3.0951 -0.6911 -2.0560
H 3.9590 -1.6964 -0.8789
H 3.3422 -0.1019 -0.3927
H 0.1134 -0.2881 -1.7480
H 0.9882 -0.7809 1.5556
H -1.2638 1.4529 -0.8531
H -0.6560 2.1580 0.6489
H -2.1259 0.6199 1.9658
H -3.0293 1.7307 0.9405

18
CS/C=C(\O)CCC#N conformer 4, 6.06 kJ/mol
C 0.0855 -1.6664 2.5886
S 0.6482 0.0465 2.4366
C 0.5938 0.2345 0.6921
C -0.3721 0.9714 0.1212
O -1.3536 1.5787 0.8235
C -0.5215 1.2469 -1.3409
C 0.4751 0.5325 -2.2481
C 0.3073 -0.9220 -2.2438
N 0.1669 -2.0694 -2.2405
H -0.9156 -1.7770 2.1822
H 0.7726 -2.3306 2.0715
H 0.0820 -1.9054 3.6496
H 1.3544 -0.2493 0.0993
H -1.2021 1.3601 1.7575
H -1.5412 0.9849 -1.6266
H -0.4240 2.3230 -1.4926
H 1.4997 0.7628 -1.9576
H 0.3446 0.8791 -3.2720

C[Si](C)(C)[C@](CCn1ccnc1)(C(N)=O)c1ccccn1:

conformer,shape,relative energy (kJ/mol)
1,C1-Si2-C5-C6 73°; Si2-C5-C6-C7 -171°; C5-C6-C7-N8 -62°; C6-C7-N8-C9 91°; Si2-C5-C13-N14 -81°; hydrogen bond N14-H···N21 1.87 Å,0.00
2,C1-Si2-C5-C6 -77°; Si2-C5-C6-C7 169°; C5-C6-C7-N8 44°; C6-C7-N8-C9 73°; Si2-C5-C13-N14 -105°; hydrogen bond N14-H···N21 1.89 Å,8.03
3,C1-Si2-C5-C6 82°; Si2-C5-C6-C7 -168°; C5-C6-C7-N8 -60°; C6-C7-N8-C9 128°; Si2-C5-C13-N14 -73°,13.58
4,C1-Si2-C5-C6 -162°; Si2-C5-C6-C7 -180°; C5-C6-C7-N8 175°; C6-C7-N8-C9 -78°; Si2-C5-C13-N14 -73°,17.07
5,C1-Si2-C5-C6 79°; Si2-C5-C6-C7 -178°; C5-C6-C7-N8 179°; C6-C7-N8-C9 77°; Si2-C5-C13-N14 -73°,17.71